Calculated conformers of O=C(O)C[C@@H](O)/C=C/C(=O)C1CC1 (isolated molecules, atoms numbered as in the SMILES, hydrogens last, machine-learned potential, ±0.1 kcal/mol):

conformer: shape | energy above the lowest (kcal/mol)
1: O1-C2-O3-H14 -1°; O1-C2-C4-C5 -9°; C2-C4-C5-O6 62°; C4-C5-O6-H18 -63°; C4-C5-C7-C8 -120°; hydrogen bond O6-H···O1 2.10 Å | 0.00
2: O1-C2-O3-H14 -1°; O1-C2-C4-C5 -9°; C2-C4-C5-O6 62°; C4-C5-O6-H18 -63°; C4-C5-C7-C8 -120°; hydrogen bond O6-H···O1 2.10 Å | 1.13
3: O1-C2-O3-H14 -1°; O1-C2-C4-C5 -12°; C2-C4-C5-O6 61°; C4-C5-O6-H18 -60°; C4-C5-C7-C8 98°; hydrogen bond O6-H···O1 2.06 Å | 1.43
4: O1-C2-O3-H14 0°; O1-C2-C4-C5 136°; C2-C4-C5-O6 74°; C4-C5-O6-H18 -56°; C4-C5-C7-C8 -120° | 2.71
5: O1-C2-O3-H14 -178°; O1-C2-C4-C5 137°; C2-C4-C5-O6 67°; C4-C5-O6-H18 -171°; C4-C5-C7-C8 -111°; hydrogen bond O3-H···O6 1.83 Å | 4.39